Calculated bonds broken and formed (gas phase, 298.15 K, bond dissociation enthalpies in kcal/mol, ±0.5 kcal/mol):

NNc1nc(CO)ns1 + methane (C) -> CCc1nsc(NN)n1 + water (O): ΔH -9.4 kcal/mol
  broken: C-O in NNc1nc(CO)ns1 84.7, C-H in methane (C) 104.7
  formed: C-C in CCc1nsc(NN)n1 80.2, O-H in water (O) 118.6